Computed geometry of Cc1nc(C#CCS[C@H]2SCN[C@@H]3COCC[C@@H]23)ns1, C13H17N3OS3 (gas phase, Å, at the energy minimum):

Rotational constants (GHz): 0.448, 0.123, 0.108

37
Cc1nc(C#CCS[C@H]2SCN[C@@H]3COCC[C@@H]23)ns1 C13H17N3OS3
H -3.512 -1.169 1.549
C -2.811 -1.735 -2.387
H 6.775 1.348 0.087
N 3.766 2.803 2.768
C 2.990 2.053 2.008
C 4.814 1.638 0.895
C -0.823 0.225 -1.819
H -0.924 0.379 -3.977
C -1.021 1.601 2.624
H -1.420 1.128 -1.687
C -0.886 -0.330 0.674
C 5.742 1.093 -0.135
H -1.209 0.795 3.333
C 0.408 1.815 2.467
H -0.464 -1.225 -3.379
S -1.188 -1.657 1.876
H 0.173 -0.084 0.766
H -1.515 2.504 2.981
H -2.465 -3.191 -0.266
H -0.528 -1.683 -0.901
C -1.106 -0.353 -3.194
H 5.643 0.010 -0.178
O -2.466 -0.733 -3.317
H -3.218 -2.871 1.951
C -2.618 -1.280 -0.948
H -2.201 -2.635 -2.562
S -1.820 1.187 1.049
N 3.533 1.378 0.944
H -3.854 -1.988 -2.560
H 0.228 0.511 -1.737
C -2.893 -2.038 1.332
C 1.594 1.933 2.275
H -3.295 -0.440 -0.763
S 5.286 2.696 2.157
H 5.483 1.496 -1.112
N -3.022 -2.368 -0.063
C -1.173 -0.809 -0.752